**Reaction thermochemistry (computed, gas phase, 298.15 K, ±3 kJ/mol)**

reaction	reaction enthalpy (kJ/mol)	Gibbs energy of reaction (kJ/mol)
CC(=O)NCC(=O)OCC#N + water, O ⇌ CC(=O)NCC(=O)OCC(N)=O	-106.8	-55.3
CC(=O)NCC(=O)OCC#N + water, O ⇌ CC(=O)NCC(=O)O + N#CCO	6.5	-1.7